Computed bond strengths (gas phase, 298.15 K, ±0.02 eV)

COc1c[nH]c2cc(CN)ccc12

bond  radicals formed                                    bond dissociation enthalpy (eV)
C-H   COc1[c][nH]c2cc(CN)ccc12 + hydrogen atom ([H])     4.936
C-H   COc1c[nH]c2cc(CN)c[c]c12 + hydrogen atom ([H])     4.932
C-H   COc1c[nH]c2[c]c(CN)ccc12 + hydrogen atom ([H])     4.920
C-H   COc1c[nH]c2cc(CN)[c]cc12 + hydrogen atom ([H])     4.897
C-O   methoxy radical (C[O]) + NCc1ccc2[c]c[nH]c2c1      4.531
N-H   COc1c[nH]c2cc(C[NH])ccc12 + hydrogen atom ([H])    4.319
C-H   [CH2]Oc1c[nH]c2cc(CN)ccc12 + hydrogen atom ([H])   4.228
C-C   COc1c[nH]c2c[c]ccc12 + [CH2]N                      4.135
N-H   COC1=C[N]c2cc(CN)ccc21 + hydrogen atom ([H])       3.638
C-H   COc1c[nH]c2cc([CH]N)ccc12 + hydrogen atom ([H])    3.472
C-N   [CH2]c1ccc2c(OC)c[nH]c2c1 + amino radical ([NH2])  3.136
C-O   methyl radical ([CH3]) + NCc1ccc2c([O])c[nH]c2c1   2.311

Nc1ccc(C2NC2c2cccs2)cc1

bond  radicals formed                                   bond dissociation enthalpy (eV)
C-H   Nc1ccc(C2NC2c2cc[c]s2)cc1 + hydrogen atom ([H])   5.092
C-H   Nc1ccc(C2NC2c2[c]ccs2)cc1 + hydrogen atom ([H])   5.007
C-H   Nc1ccc(C2NC2c2c[c]cs2)cc1 + hydrogen atom ([H])   4.991
C-C   Nc1ccc(C2[CH]N2)cc1 + [c]1cccs1                   4.956
C-H   Nc1[c]cc(C2NC2c2cccs2)cc1 + hydrogen atom ([H])   4.909
C-C   Nc1cc[c]cc1 + [CH]1NC1c1cccs1                     4.847
C-H   Nc1c[c]c(C2NC2c2cccs2)cc1 + hydrogen atom ([H])   4.841
C-N   amino radical ([NH2]) + [c]1ccc(C2NC2c2cccs2)cc1  4.525
C-H   Nc1ccc([C]2NC2c2cccs2)cc1 + hydrogen atom ([H])   4.210
N-H   Nc1ccc(C2[N]C2c2cccs2)cc1 + hydrogen atom ([H])   4.157
C-H   Nc1ccc(C2N[C]2c2cccs2)cc1 + hydrogen atom ([H])   4.071
N-H   [NH]c1ccc(C2NC2c2cccs2)cc1 + hydrogen atom ([H])  3.910

C=CCOC(=O)c1cccc(C#N)c1

bond  radicals formed                                    bond dissociation enthalpy (eV)
C-C   C=CCOC(=O)c1c[c]ccc1 + [C]#N                       5.775
C-H   C=CCOC(=O)c1[c]c(C#N)ccc1 + hydrogen atom ([H])    5.014
C-H   C=CCOC(=O)c1cc[c]c(C#N)c1 + hydrogen atom ([H])    4.973
C-H   C=CCOC(=O)c1[c]ccc(C#N)c1 + hydrogen atom ([H])    4.961
C-H   C=CCOC(=O)c1c[c]cc(C#N)c1 + hydrogen atom ([H])    4.930
C-H   [CH]=CCOC(=O)c1cccc(C#N)c1 + hydrogen atom ([H])   4.856
C-H   C=[C]COC(=O)c1cccc(C#N)c1 + hydrogen atom ([H])    4.764
C-C   C=CCO[C]=O + N#Cc1c[c]ccc1                         4.661
C-O   C=CC[O] + N#Cc1cccc([C]=O)c1                       4.405
C-C   vinyl radical ([CH]=C) + [CH2]OC(=O)c1cccc(C#N)c1  4.320
C-H   C=C[CH]OC(=O)c1cccc(C#N)c1 + hydrogen atom ([H])   3.622
C-O   allyl radical ([CH2]C=C) + N#Cc1cccc(C([O])=O)c1   3.273

COC(C)(C)CNC(C)=O

bond  radicals formed                              bond dissociation enthalpy (eV)
N-H   COC(C)(C)C[N]C(C)=O + hydrogen atom ([H])    4.727
C-H   [CH2]C(C)(CNC(C)=O)OC + hydrogen atom ([H])  4.424
C-H   [CH2]C(=O)NCC(C)(C)OC + hydrogen atom ([H])  4.269
C-N   [CH2]C(C)(C)OC + CC([NH])=O                  4.254
C-N   COC(C)(C)C[NH] + acetyl radical (C[C]=O)     4.222
C-H   [CH2]OC(C)(C)CNC(C)=O + hydrogen atom ([H])  4.146
C-H   COC(C)(C)[CH]NC(C)=O + hydrogen atom ([H])   4.087
C-C   COC(C)(C)CN[C]=O + methyl radical ([CH3])    3.829
C-O   methoxy radical (C[O]) + C[C](C)CNC(C)=O     3.786
C-C   CO[C](C)CNC(C)=O + methyl radical ([CH3])    3.760
C-O   methyl radical ([CH3]) + CC(=O)NCC(C)(C)[O]  3.593
C-C   CO[C](C)C + [CH2]NC(C)=O                     3.507

CC(=O)NCNC(=O)Cc1ccc(C#N)cc1

bond  radicals formed                                         bond dissociation enthalpy (eV)
C-C   CC(=O)NCNC(=O)Cc1cc[c]cc1 + [C]#N                       5.806
C-H   CC(=O)NCNC(=O)Cc1c[c]c(C#N)cc1 + hydrogen atom ([H])    4.963
C-H   CC(=O)NCNC(=O)Cc1[c]cc(C#N)cc1 + hydrogen atom ([H])    4.950
N-H   CC(=O)[N]CNC(=O)Cc1ccc(C#N)cc1 + hydrogen atom ([H])    4.770
N-H   CC(=O)NC[N]C(=O)Cc1ccc(C#N)cc1 + hydrogen atom ([H])    4.758
C-N   CC(=O)NC[NH] + N#Cc1ccc(C[C]=O)cc1                      4.395
C-C   [CH2]C(=O)NCNC(C)=O + N#Cc1cc[c]cc1                     4.365
C-N   acetyl radical (C[C]=O) + N#Cc1ccc(CC(=O)NC[NH])cc1     4.347
C-H   [CH2]C(=O)NCNC(=O)Cc1ccc(C#N)cc1 + hydrogen atom ([H])  4.274
C-N   [CH2]NC(C)=O + N#Cc1ccc(CC([NH])=O)cc1                  4.152
C-N   CC([NH])=O + [CH2]NC(=O)Cc1ccc(C#N)cc1                  4.129
C-H   CC(=O)N[CH]NC(=O)Cc1ccc(C#N)cc1 + hydrogen atom ([H])   4.039
C-C   methyl radical ([CH3]) + N#Cc1ccc(CC(=O)NCN[C]=O)cc1    3.952
C-H   CC(=O)NCNC(=O)[CH]c1ccc(C#N)cc1 + hydrogen atom ([H])   3.732
C-C   CC(=O)NCN[C]=O + [CH2]c1ccc(C#N)cc1                     3.332

N#Cc1cnc(CN)nc1

bond  radicals formed                             bond dissociation enthalpy (eV)
C-C   [C]#N + NCc1nc[c]cn1                        5.775
C-H   N#Cc1[c]nc(CN)nc1 + hydrogen atom ([H])     4.664
N-H   N#Cc1cnc(C[NH])nc1 + hydrogen atom ([H])    4.360
C-C   N#Cc1cn[c]nc1 + [CH2]N                      4.175
C-N   [CH2]c1ncc(C#N)cn1 + amino radical ([NH2])  3.268
C-H   N#Cc1cnc([CH]N)nc1 + hydrogen atom ([H])    3.162

NCc1cccc(OCS)c1

bond  radicals formed                               bond dissociation enthalpy (eV)
C-H   NCc1[c]ccc(OCS)c1 + hydrogen atom ([H])       4.923
C-H   NCc1c[c]cc(OCS)c1 + hydrogen atom ([H])       4.881
C-H   NCc1cc[c]c(OCS)c1 + hydrogen atom ([H])       4.864
C-H   NCc1[c]c(OCS)ccc1 + hydrogen atom ([H])       4.819
N-H   [NH]Cc1cccc(OCS)c1 + hydrogen atom ([H])      4.368
C-O   NCc1c[c]ccc1 + [O]CS                          4.357
C-C   [CH2]N + SCOc1c[c]ccc1                        4.133
C-H   NCc1cccc(O[CH]S)c1 + hydrogen atom ([H])      4.079
S-H   NCc1cccc(OC[S])c1 + hydrogen atom ([H])       3.775
C-H   N[CH]c1cccc(OCS)c1 + hydrogen atom ([H])      3.504
C-N   amino radical ([NH2]) + [CH2]c1cccc(OCS)c1    3.174
C-S   [CH2]Oc1cccc(CN)c1 + sulfanyl radical ([SH])  3.123
C-O   NCc1cccc([O])c1 + [CH2]S                      2.579